Calculated tautomeric equilibria (gas phase, 298.15 K, from a machine-learned potential, ±0.018 eV):

tautomer A: tautomer B, ΔH (A to B) (eV), ΔG (A to B) (eV)
N#CNNc1cnno1: N#CN=NC1=CNNO1, 1.753, 1.775
N#CNNc1cnno1: N#CNN=c1cn[nH]o1, 0.529, 0.545
C#CCC(=O)CCC: C#CCC(O)=CCC, 0.452, 0.454
C#CCC(=O)CCC: C#CC=C(O)CCC, 0.120, 0.136
O=COC(=O)CC(=O)O: O=COC(O)=CC(=O)O, 0.295, 0.345
O=COC(=O)CC(=O)O: O=COC(=O)C=C(O)O, 0.264, 0.310
CSCC(=O)N(C)CF: CSC=C(O)N(C)CF, 1.004, 1.030